**Dissociation curves of C[O-] and c1ccncc1, O···H (computed, gas phase, molecules kept rigid in the shapes that they have in contact, zero with the same shapes far apart, machine-learned potential, ±0.4 kJ/mol)**

distance (Å): energy (kJ/mol)
- 1.32: -46
- 1.52: -75
- 1.72: -81
- 1.92: -78
- 2.12: -71
- 2.42: -58
- 2.72: -48
- 3.22: -34
- 3.72: -26
- 4.72: -16
- 5.72: -11
- 7.72: -6